Conformers, computed (isolated molecules, atoms numbered as in the SMILES, hydrogens last, ±0.4 kJ/mol):

C1CC[C@H]2CCC[C@H]2CC1:

conformer	shape	ΔE (kJ/mol)
1	differs in other angles	0.00
2	differs in other angles	6.62
3	differs in other angles	13.93

C1CC[C@H]2CCC[C@@H]2CC1:

conformer	shape	ΔE (kJ/mol)
1	differs in other angles	0.00
2	differs in other angles	15.69

COC(CF)(COC(C)=O)OC:

conformer	shape	ΔE (kJ/mol)
1	C1-O2-C3-C4 -52°; O2-C3-C4-F5 -52°; O2-C3-C6-O7 -175°; C3-C6-O7-C8 175°; C6-O7-C8-C9 179°	0.00
2	C1-O2-C3-C4 175°; O2-C3-C4-F5 170°; O2-C3-C6-O7 41°; C3-C6-O7-C8 103°; C6-O7-C8-C9 180°	3.55
3	C1-O2-C3-C4 178°; O2-C3-C4-F5 -69°; O2-C3-C6-O7 174°; C3-C6-O7-C8 112°; C6-O7-C8-C9 -177°	11.77
4	C1-O2-C3-C4 -51°; O2-C3-C4-F5 -42°; O2-C3-C6-O7 72°; C3-C6-O7-C8 -179°; C6-O7-C8-C9 178°	12.92
5	C1-O2-C3-C4 175°; O2-C3-C4-F5 -74°; O2-C3-C6-O7 -82°; C3-C6-O7-C8 -98°; C6-O7-C8-C9 174°	13.51

CC(C)c1cc(C(C)(C)C)no1:

conformer	shape	ΔE (kJ/mol)
1	C1-C2-C4-C5 -117°; C5-C6-C7-C8 -59°	0.00
2	C1-C2-C4-C5 -60°; C5-C6-C7-C8 -179°	2.97

O/N=C(\B(O)O)[C@H]1CCCCN1:

conformer	shape	ΔE (kJ/mol)
1	H13-O1-N2-C3 -178°; N2-C3-B4-O5 -177°; C3-B4-O5-H14 -180°; C3-B4-O6-H15 -1°; N2-C3-C7-C8 107°; C3 on C7 equatorial; hydrogen bond O6-H···O1 1.85 Å; hydrogen bond N12-H···O5 2.22 Å	0.00
2	H13-O1-N2-C3 0°; N2-C3-B4-O5 178°; C3-B4-O5-H14 1°; C3-B4-O6-H15 -180°; N2-C3-C7-C8 -94°; C3 on C7 equatorial; hydrogen bond O1-H···O6 1.82 Å	30.15
3	H13-O1-N2-C3 1°; N2-C3-B4-O5 177°; C3-B4-O5-H14 -180°; C3-B4-O6-H15 -180°; N2-C3-C7-C8 -93°; C3 on C7 equatorial; hydrogen bond O1-H···O6 1.83 Å	41.53
4	H13-O1-N2-C3 -5°; N2-C3-B4-O5 -157°; C3-B4-O5-H14 178°; C3-B4-O6-H15 -176°; N2-C3-C7-C8 -125°; C3 on C7 axial; hydrogen bond O1-H···O6 1.84 Å	47.74

NC[C@H]1CCc2cc(C#Cc3ccnnc3)cc(O)c2[C@@H]1C(F)F:

conformer	shape	ΔE (kJ/mol)
1	H25-N1-C2-C3 169°; N1-C2-C3-C4 173°; C17-C18-O19-H39 -153°; C20-C21-C22-F23 -178°	0.00
2	H25-N1-C2-C3 -165°; N1-C2-C3-C4 -64°; C17-C18-O19-H39 3°; C20-C21-C22-F23 -65°	0.88
3	H25-N1-C2-C3 -78°; N1-C2-C3-C4 172°; C17-C18-O19-H39 -146°; C20-C21-C22-F23 60°	1.30
4	H25-N1-C2-C3 -50°; N1-C2-C3-C4 168°; C17-C18-O19-H39 2°; C20-C21-C22-F23 -69°	4.83
5	H25-N1-C2-C3 166°; N1-C2-C3-C4 59°; C17-C18-O19-H39 -148°; C20-C21-C22-F23 71°	8.11